Computed conformers (isolated molecules, atoms numbered as in the SMILES, hydrogens last, machine-learned potential, ±0.4 kJ/mol)

CS/C=C\c1cccc(-c2ccc(C#N)cc2)c1

conformer: shape | ΔE (kJ/mol)
1: C1-S2-C3-C4 165°; C3-C4-C5-C6 -155°; C8-C9-C10-C11 -36° | 0.00
2: C1-S2-C3-C4 167°; C3-C4-C5-C6 -160°; C8-C9-C10-C11 39° | 1.66
3: C1-S2-C3-C4 -168°; C3-C4-C5-C6 -20°; C8-C9-C10-C11 142° | 2.75

CS/C=C/c1cccc(-c2ccccc2)c1

1: C1-S2-C3-C4 -149°; C3-C4-C5-C6 -163°; C8-C9-C10-C11 -38° | 0.00
2: C1-S2-C3-C4 154°; C3-C4-C5-C6 168°; C8-C9-C10-C11 140° | 0.06
3: C1-S2-C3-C4 -149°; C3-C4-C5-C6 13°; C8-C9-C10-C11 39° | 0.12
4: C1-S2-C3-C4 -153°; C3-C4-C5-C6 -171°; C8-C9-C10-C11 -39° | 0.13
5: C1-S2-C3-C4 149°; C3-C4-C5-C6 -11°; C8-C9-C10-C11 -140° | 0.18

CS/C=C\c1cccc(-c2ccccc2)c1

1: C1-S2-C3-C4 164°; C3-C4-C5-C6 -155°; C8-C9-C10-C11 -36° | 0.00
2: C1-S2-C3-C4 170°; C3-C4-C5-C6 -163°; C8-C9-C10-C11 -141° | 1.44
3: C1-S2-C3-C4 -166°; C3-C4-C5-C6 -22°; C8-C9-C10-C11 -39° | 2.07
4: C1-S2-C3-C4 167°; C3-C4-C5-C6 19°; C8-C9-C10-C11 140° | 2.11

CS/C=C/c1cccc(-c2ccco2)c1

1: C1-S2-C3-C4 149°; C3-C4-C5-C6 164°; C8-C9-C10-C11 -3° | 0.00
2: C1-S2-C3-C4 -147°; C3-C4-C5-C6 15°; C8-C9-C10-C11 173° | 0.58
3: C1-S2-C3-C4 -149°; C3-C4-C5-C6 17°; C8-C9-C10-C11 -7° | 0.64
4: C1-S2-C3-C4 -159°; C3-C4-C5-C6 168°; C8-C9-C10-C11 -177° | 2.10
5: C1-S2-C3-C4 -173°; C3-C4-C5-C6 -13°; C8-C9-C10-C11 179° | 2.17

CS/C=C\c1cccc(CF)c1

1: C1-S2-C3-C4 166°; C3-C4-C5-C6 -157°; C8-C9-C10-F11 -60° | 0.00
2: C1-S2-C3-C4 -169°; C3-C4-C5-C6 -18°; C8-C9-C10-F11 -180° | 0.89
3: C1-S2-C3-C4 -166°; C3-C4-C5-C6 -24°; C8-C9-C10-F11 -175° | 1.00
4: C1-S2-C3-C4 168°; C3-C4-C5-C6 -159°; C8-C9-C10-F11 -138° | 1.31

CS/C=C/c1cccc(N)c1

1: C1-S2-C3-C4 150°; C3-C4-C5-C6 -11°; C8-C9-N10-H20 27° | 0.00
2: C1-S2-C3-C4 146°; C3-C4-C5-C6 165°; C8-C9-N10-H20 -27° | 0.17
3: C1-S2-C3-C4 146°; C3-C4-C5-C6 161°; C8-C9-N10-H20 -155° | 0.25
4: C1-S2-C3-C4 -173°; C3-C4-C5-C6 -10°; C8-C9-N10-H20 -156° | 1.67